**Computed isomers (isolated molecules, 298.15 K)**

C15H24O2S (±0.3 kcal/mol)

isomer: enthalpy above the lowest of these (kcal/mol)
C1CC[C@]2(OC[C@]34CCC[C@H]3O4)CSCC[C@@H]2C1: 1.7
C1CC[C@]2(OC[C@]34CCC[C@H]3O4)CSCC[C@H]2C1: 0.0

C15H26ClNO2S (±0.3 kcal/mol)

CC(C)(C)N1CC[C@H](Cl)[C@H]([C@@H](O)[C@@H]2O[C@H]3C[C@@H]3CS2)C1: 27.6
CC(C)(C)N1CC[C@H](Cl)[C@H]([C@@H](O)[C@@H]2O[C@H]3C[C@H]3CS2)C1: 4.0
CC(C)(C)N1CC[C@H](Cl)[C@H]([C@H](O)[C@H]2O[C@H]3C[C@H]3CS2)C1: 0.0

C14H14O (±0.7 kcal/mol)

C#CC/C=C/O[C@H](C=C)c1ccccc1: 70.5
C#C/C=C\CO[C@H](C=C)c1ccccc1: 70.3
C#CC(=C)CO/C=C/Cc1ccccc1: 68.1
CC#CC1=CCC[C@H]1Oc1ccccc1: 44.4
COc1ccc([C@@H]2[C@H]3C=CC=C[C@H]32)cc1: 35.5
c1ccc(CCOc2ccccc2)cc1: 0.0